**Isomers (calculated, gas phase, 298.15 K, ±0.2 kcal/mol)**

C12H12O

| isomer | enthalpy above the lowest of these (kcal/mol) |
| --- | --- |
| C=CCC(=O)/C=C/c1ccccc1 | 0.0 |
| C=CCC(=O)/C=C\c1ccccc1 | 3.6 |

C5H9NO2S

| isomer | enthalpy above the lowest of these (kcal/mol) |
| --- | --- |
| NC[C@@H]1COC(=O)[C@H]1S | 0.0 |
| NC[C@@H]1COC(=O)[C@@H]1S | 0.5 |